Geometry, computed (isolated molecules, Å, at the energy minimum)

N#Cc1ccc(C[P@@H]Cl)cc1, C8H7ClNP

Rotational constants (GHz): 1.949, 0.405, 0.372

18
N#Cc1ccc(C[P@@H]Cl)cc1 C8H7ClNP
H 1.72 2.06 1.08
N -1.02 -4.35 -1.30
C -0.73 -3.30 -0.91
C -1.29 -1.27 0.34
C 0.87 -1.45 -0.72
H -1.66 0.55 1.40
H 0.20 2.12 1.97
P 0.03 3.31 -0.08
C -0.38 -1.99 -0.43
H -1.26 2.77 -0.28
C 1.21 -0.19 -0.25
C 0.30 0.55 0.51
H 1.57 -2.02 -1.31
C 0.64 1.92 0.98
H 2.18 0.23 -0.48
H -2.26 -1.69 0.57
C -0.95 -0.01 0.80
Cl 0.80 2.76 -1.90

N#Cc1ccc(C[P@@H]c2ccc(F)cc2)cc1, C14H11FNP

Rotational constants (GHz): 0.547, 0.324, 0.226

28
N#Cc1ccc(C[P@@H]c2ccc(F)cc2)cc1 C14H11FNP
C 1.92 0.24 1.58
H -2.35 1.66 2.78
H 2.43 -0.72 1.48
C -2.34 -0.22 1.74
C 1.42 -1.11 -2.99
C 0.44 0.05 1.68
H -1.53 0.57 -2.76
H -2.03 -2.07 0.70
C 1.51 0.55 -1.21
H 1.87 -1.89 -3.58
H -0.29 1.69 -0.92
H 0.43 -1.82 0.64
H 1.61 2.37 0.40
C -0.51 0.29 -2.53
C -3.77 -0.36 1.77
N -4.92 -0.46 1.79
H 2.32 0.72 2.47
C -0.36 1.03 2.28
P 2.48 1.29 0.14
C 0.11 -0.71 -3.24
C -1.55 -1.21 1.14
C 0.20 0.91 -1.50
H 0.11 1.90 2.72
F -0.57 -1.33 -4.22
C -0.17 -1.06 1.11
C 2.11 -0.46 -1.97
H 3.14 -0.74 -1.78
C -1.74 0.90 2.31

N#Cc1ccc(C[P@@H]c2ccncc2)cc1, C13H11N2P

Rotational constants (GHz): 0.738, 0.347, 0.268

27
N#Cc1ccc(C[P@@H]c2ccncc2)cc1 C13H11N2P
C 1.19 -1.56 -0.50
H 1.90 -0.58 1.99
C -0.61 -2.84 0.39
C 0.85 -2.05 -1.76
H 1.26 2.15 1.98
C -0.07 2.64 -1.10
H -1.45 -0.36 2.40
P 0.75 -1.35 2.30
C -1.18 0.83 0.03
N 0.20 4.16 -3.18
C 0.76 2.83 0.01
H 1.41 -1.76 -2.63
C -0.88 -3.27 -0.90
H -1.68 1.50 -1.94
C -0.35 1.00 1.15
C 0.08 3.49 -2.25
H -1.21 -3.21 1.21
H -1.70 -3.95 -1.09
H 2.01 -0.86 -0.40
N -0.17 -2.89 -1.97
C -1.04 1.64 -1.08
C 0.45 -1.95 0.61
H -0.27 0.62 3.26
C 0.61 2.01 1.12
C -0.45 0.08 2.32
H 1.50 3.61 0.00
H -1.92 0.05 0.04

N#Cc1ccc([P@@H]CB(O)O)cc1, C8H9BNO2P

Rotational constants (GHz): 1.303, 0.406, 0.360

22
N#Cc1ccc([P@@H]CB(O)O)cc1 C8H9BNO2P
H 2.76 -2.20 -1.22
C 0.64 1.65 -0.08
H 2.85 -0.94 -0.00
H -1.43 -0.67 -1.43
H 0.60 -1.16 -2.53
C -1.59 1.90 0.76
H -3.05 0.53 -0.01
C -2.54 2.59 1.60
C -1.10 0.17 -0.84
C 2.16 -1.49 -0.65
P 1.50 -0.28 -1.89
B 1.02 -2.23 0.15
H 1.13 -1.17 1.79
C -0.26 2.31 0.74
N -3.29 3.14 2.28
H -0.35 -3.59 0.08
H 1.67 1.99 -0.12
O 0.34 -3.22 -0.48
C -2.02 0.84 -0.03
O 0.64 -1.90 1.42
H 0.05 3.15 1.34
C 0.24 0.57 -0.87